# Conformers (calculated, isolated molecules, atoms numbered as in the SMILES, hydrogens last, machine-learned potential, ±0.4 kJ/mol)

## O=C(O)CCC[C@@H](Br)c1ccc(Cl)cc1

{"conformer": "1", "shape": "O1-C2-O3-H16 0°; O1-C2-C4-C5 -8°; C2-C4-C5-C6 -70°; C4-C5-C6-C7 177°; C5-C6-C7-Br8 177°", "energy_above_the_lowest_kj_per_mol": 0.00}
{"conformer": "2", "shape": "O1-C2-O3-H16 1°; O1-C2-C4-C5 14°; C2-C4-C5-C6 71°; C4-C5-C6-C7 -177°; C5-C6-C7-Br8 177°", "energy_above_the_lowest_kj_per_mol": 1.80}
{"conformer": "3", "shape": "O1-C2-O3-H16 -1°; O1-C2-C4-C5 -10°; C2-C4-C5-C6 -69°; C4-C5-C6-C7 179°; C5-C6-C7-Br8 64°", "energy_above_the_lowest_kj_per_mol": 1.85}
{"conformer": "4", "shape": "O1-C2-O3-H16 0°; O1-C2-C4-C5 -4°; C2-C4-C5-C6 180°; C4-C5-C6-C7 180°; C5-C6-C7-Br8 174°", "energy_above_the_lowest_kj_per_mol": 3.51}
{"conformer": "5", "shape": "O1-C2-O3-H16 0°; O1-C2-C4-C5 3°; C2-C4-C5-C6 -172°; C4-C5-C6-C7 -59°; C5-C6-C7-Br8 -179°", "energy_above_the_lowest_kj_per_mol": 5.19}

## Nc1ccc(C[C@@H](CC(=O)O)C(=O)O)cc1

{"conformer": "1", "shape": "H17-N1-C2-C3 -157°; C4-C5-C6-C7 -106°; C5-C6-C7-C8 64°; C6-C7-C8-C9 -175°; C7-C8-C9-O10 8°", "energy_above_the_lowest_kj_per_mol": 0.00}
{"conformer": "2", "shape": "H17-N1-C2-C3 156°; C4-C5-C6-C7 93°; C5-C6-C7-C8 -60°; C6-C7-C8-C9 -170°; C7-C8-C9-O10 18°", "energy_above_the_lowest_kj_per_mol": 2.95}
{"conformer": "3", "shape": "H17-N1-C2-C3 155°; C4-C5-C6-C7 -105°; C5-C6-C7-C8 52°; C6-C7-C8-C9 65°; C7-C8-C9-O10 -5°", "energy_above_the_lowest_kj_per_mol": 4.04}
{"conformer": "4", "shape": "H17-N1-C2-C3 27°; C4-C5-C6-C7 -81°; C5-C6-C7-C8 169°; C6-C7-C8-C9 -72°; C7-C8-C9-O10 -13°", "energy_above_the_lowest_kj_per_mol": 4.49}
{"conformer": "5", "shape": "H17-N1-C2-C3 157°; C4-C5-C6-C7 71°; C5-C6-C7-C8 63°; C6-C7-C8-C9 -177°; C7-C8-C9-O10 7°", "energy_above_the_lowest_kj_per_mol": 5.09}

## CS[C@@H]1CC(=O)N(Cl)C1

{"conformer": "1", "shape": "C1-S2-C3-C4 -176°", "energy_above_the_lowest_kj_per_mol": 0.00}
{"conformer": "2", "shape": "C1-S2-C3-C4 59°", "energy_above_the_lowest_kj_per_mol": 1.52}
{"conformer": "3", "shape": "C1-S2-C3-C4 56°", "energy_above_the_lowest_kj_per_mol": 1.96}
{"conformer": "4", "shape": "C1-S2-C3-C4 -173°", "energy_above_the_lowest_kj_per_mol": 3.33}

## C=CC/C(=N/C)C(=O)OC

{"conformer": "1", "shape": "C1-C2-C3-C4 111°; C2-C3-C4-N5 118°; C3-C4-C7-O8 132°; C4-C7-O9-C10 177°", "energy_above_the_lowest_kj_per_mol": 0.00}
{"conformer": "2", "shape": "C1-C2-C3-C4 -16°; C2-C3-C4-N5 118°; C3-C4-C7-O8 137°; C4-C7-O9-C10 178°", "energy_above_the_lowest_kj_per_mol": 1.33}
{"conformer": "3", "shape": "C1-C2-C3-C4 -114°; C2-C3-C4-N5 122°; C3-C4-C7-O8 142°; C4-C7-O9-C10 179°", "energy_above_the_lowest_kj_per_mol": 3.31}
{"conformer": "4", "shape": "C1-C2-C3-C4 -16°; C2-C3-C4-N5 115°; C3-C4-C7-O8 -53°; C4-C7-O9-C10 -179°", "energy_above_the_lowest_kj_per_mol": 3.33}

## C=CC/C(=N\C)C(=O)OC

{"conformer": "1", "shape": "C1-C2-C3-C4 119°; C2-C3-C4-N5 -92°; C3-C4-C7-O8 -7°; C4-C7-O9-C10 179°", "energy_above_the_lowest_kj_per_mol": 0.00}
{"conformer": "2", "shape": "C1-C2-C3-C4 -8°; C2-C3-C4-N5 91°; C3-C4-C7-O8 -15°; C4-C7-O9-C10 179°", "energy_above_the_lowest_kj_per_mol": 0.02}
{"conformer": "3", "shape": "C1-C2-C3-C4 116°; C2-C3-C4-N5 -87°; C3-C4-C7-O8 -9°; C4-C7-O9-C10 179°", "energy_above_the_lowest_kj_per_mol": 0.44}
{"conformer": "4", "shape": "C1-C2-C3-C4 107°; C2-C3-C4-N5 96°; C3-C4-C7-O8 -17°; C4-C7-O9-C10 179°", "energy_above_the_lowest_kj_per_mol": 1.70}
{"conformer": "5", "shape": "C1-C2-C3-C4 -9°; C2-C3-C4-N5 99°; C3-C4-C7-O8 149°; C4-C7-O9-C10 180°", "energy_above_the_lowest_kj_per_mol": 7.32}

## C=CC[C@@H](C#N)CC1CC1

{"conformer": "1", "shape": "C1-C2-C3-C4 117°; C2-C3-C4-C5 59°; C3-C4-C7-C8 177°; C4-C7-C8-C9 -151°", "energy_above_the_lowest_kj_per_mol": 0.00}
{"conformer": "2", "shape": "C1-C2-C3-C4 121°; C2-C3-C4-C5 172°; C3-C4-C7-C8 178°; C4-C7-C8-C9 -152°", "energy_above_the_lowest_kj_per_mol": 0.49}
{"conformer": "3", "shape": "C1-C2-C3-C4 -121°; C2-C3-C4-C5 -62°; C3-C4-C7-C8 175°; C4-C7-C8-C9 -152°", "energy_above_the_lowest_kj_per_mol": 0.49}
{"conformer": "4", "shape": "C1-C2-C3-C4 117°; C2-C3-C4-C5 59°; C3-C4-C7-C8 174°; C4-C7-C8-C9 87°", "energy_above_the_lowest_kj_per_mol": 1.26}
{"conformer": "5", "shape": "C1-C2-C3-C4 -113°; C2-C3-C4-C5 64°; C3-C4-C7-C8 178°; C4-C7-C8-C9 -151°", "energy_above_the_lowest_kj_per_mol": 1.68}